Isomers, computed (isolated molecules, 298.15 K)

C9H15N (±0.8 kJ/mol):

isomer: enthalpy above the lowest of these (kJ/mol)
C/N=C(\CC1CC1)C1CC1: 0.0
C/N=C(/CC1CC1)C1CC1: 3.3

C7H8N2O2 (±2 kJ/mol):

COC(=O)Nc1cccnc1: 0.0
CCOc1cncnc1C=O: 129.1
O=COCCc1ccnnc1: 143.9
O=C[C@H]1COc2n[nH]cc2C1: 146.3
C[C@H]1COc2n[nH]c(C=O)c21: 168.0
O=Cc1ncccc1CNO: 221.8